## Bond dissociation enthalpies (calculated, gas phase, 298.15 K, machine-learned potential, ±0.5 kcal/mol)

### C=CN1CCC(C(=O)O)CC1=O

{"bond": "C-H", "radicals_formed": "C=CN1CC[C](C(=O)O)CC1=O + hydrogen atom ([H])", "bond_dissociation_enthalpy_kcal_per_mol": 91.0}
{"bond": "C-C", "radicals_formed": "C=CN1CC[CH]CC1=O + O=[C]O", "bond_dissociation_enthalpy_kcal_per_mol": 91.2}
{"bond": "C-H", "radicals_formed": "C=CN1[CH]CC(C(=O)O)CC1=O + hydrogen atom ([H])", "bond_dissociation_enthalpy_kcal_per_mol": 94.0}
{"bond": "C-H", "radicals_formed": "C=CN1CCC(C(=O)O)[CH]C1=O + hydrogen atom ([H])", "bond_dissociation_enthalpy_kcal_per_mol": 94.2}
{"bond": "C-H", "radicals_formed": "C=CN1C[CH]C(C(=O)O)CC1=O + hydrogen atom ([H])", "bond_dissociation_enthalpy_kcal_per_mol": 100.3}
{"bond": "C-N", "radicals_formed": "vinyl radical ([CH]=C) + O=C1CC(C(=O)O)CC[N]1", "bond_dissociation_enthalpy_kcal_per_mol": 108.1}
{"bond": "C-O", "radicals_formed": "C=CN1CCC([C]=O)CC1=O + hydroxyl radical ([OH])", "bond_dissociation_enthalpy_kcal_per_mol": 109.8}
{"bond": "O-H", "radicals_formed": "C=CN1CCC(C([O])=O)CC1=O + hydrogen atom ([H])", "bond_dissociation_enthalpy_kcal_per_mol": 110.3}
{"bond": "C-H", "radicals_formed": "[CH]=CN1CCC(C(=O)O)CC1=O + hydrogen atom ([H])", "bond_dissociation_enthalpy_kcal_per_mol": 112.0}
{"bond": "C-H", "radicals_formed": "C=[C]N1CCC(C(=O)O)CC1=O + hydrogen atom ([H])", "bond_dissociation_enthalpy_kcal_per_mol": 112.3}

### C=CN1CCC(C(=O)OC)CC1=O

{"bond": "C-O", "radicals_formed": "C=CN1CCC(C([O])=O)CC1=O + methyl radical ([CH3])", "bond_dissociation_enthalpy_kcal_per_mol": 88.7}
{"bond": "C-H", "radicals_formed": "C=CN1CC[C](C(=O)OC)CC1=O + hydrogen atom ([H])", "bond_dissociation_enthalpy_kcal_per_mol": 91.2}
{"bond": "C-C", "radicals_formed": "C=CN1CC[CH]CC1=O + CO[C]=O", "bond_dissociation_enthalpy_kcal_per_mol": 92.3}
{"bond": "C-H", "radicals_formed": "C=CN1[CH]CC(C(=O)OC)CC1=O + hydrogen atom ([H])", "bond_dissociation_enthalpy_kcal_per_mol": 93.0}
{"bond": "C-H", "radicals_formed": "C=CN1CCC(C(=O)OC)[CH]C1=O + hydrogen atom ([H])", "bond_dissociation_enthalpy_kcal_per_mol": 94.0}
{"bond": "C-H", "radicals_formed": "[CH2]OC(=O)C1CCN(C=C)C(=O)C1 + hydrogen atom ([H])", "bond_dissociation_enthalpy_kcal_per_mol": 99.7}
{"bond": "C-H", "radicals_formed": "C=CN1C[CH]C(C(=O)OC)CC1=O + hydrogen atom ([H])", "bond_dissociation_enthalpy_kcal_per_mol": 100.1}
{"bond": "C-O", "radicals_formed": "C=CN1CCC([C]=O)CC1=O + methoxy radical (C[O])", "bond_dissociation_enthalpy_kcal_per_mol": 101.0}
{"bond": "C-N", "radicals_formed": "vinyl radical ([CH]=C) + COC(=O)C1CC[N]C(=O)C1", "bond_dissociation_enthalpy_kcal_per_mol": 108.0}
{"bond": "C-H", "radicals_formed": "[CH]=CN1CCC(C(=O)OC)CC1=O + hydrogen atom ([H])", "bond_dissociation_enthalpy_kcal_per_mol": 112.0}
{"bond": "C-H", "radicals_formed": "C=[C]N1CCC(C(=O)OC)CC1=O + hydrogen atom ([H])", "bond_dissociation_enthalpy_kcal_per_mol": 112.3}

### C=CN1CCC(C(C)=O)CC1=O

{"bond": "C-C", "radicals_formed": "C=CN1CC[CH]CC1=O + acetyl radical (C[C]=O)", "bond_dissociation_enthalpy_kcal_per_mol": 82.1}
{"bond": "C-C", "radicals_formed": "C=CN1CCC([C]=O)CC1=O + methyl radical ([CH3])", "bond_dissociation_enthalpy_kcal_per_mol": 85.1}
{"bond": "C-H", "radicals_formed": "C=CN1CC[C](C(C)=O)CC1=O + hydrogen atom ([H])", "bond_dissociation_enthalpy_kcal_per_mol": 89.0}
{"bond": "C-H", "radicals_formed": "C=CN1[CH]CC(C(C)=O)CC1=O + hydrogen atom ([H])", "bond_dissociation_enthalpy_kcal_per_mol": 92.9}
{"bond": "C-H", "radicals_formed": "C=CN1CCC(C(C)=O)[CH]C1=O + hydrogen atom ([H])", "bond_dissociation_enthalpy_kcal_per_mol": 93.8}
{"bond": "C-H", "radicals_formed": "[CH2]C(=O)C1CCN(C=C)C(=O)C1 + hydrogen atom ([H])", "bond_dissociation_enthalpy_kcal_per_mol": 96.0}
{"bond": "C-H", "radicals_formed": "C=CN1C[CH]C(C(C)=O)CC1=O + hydrogen atom ([H])", "bond_dissociation_enthalpy_kcal_per_mol": 99.8}
{"bond": "C-N", "radicals_formed": "vinyl radical ([CH]=C) + CC(=O)C1CC[N]C(=O)C1", "bond_dissociation_enthalpy_kcal_per_mol": 107.7}
{"bond": "C-H", "radicals_formed": "[CH]=CN1CCC(C(C)=O)CC1=O + hydrogen atom ([H])", "bond_dissociation_enthalpy_kcal_per_mol": 112.0}
{"bond": "C-H", "radicals_formed": "C=[C]N1CCC(C(C)=O)CC1=O + hydrogen atom ([H])", "bond_dissociation_enthalpy_kcal_per_mol": 112.2}

### C=CN1CCC(C(F)(F)F)CC1=O

{"bond": "C-H", "radicals_formed": "C=CN1[CH]CC(C(F)(F)F)CC1=O + hydrogen atom ([H])", "bond_dissociation_enthalpy_kcal_per_mol": 93.1}
{"bond": "C-H", "radicals_formed": "C=CN1CCC(C(F)(F)F)[CH]C1=O + hydrogen atom ([H])", "bond_dissociation_enthalpy_kcal_per_mol": 94.8}
{"bond": "C-C", "radicals_formed": "C=CN1CC[CH]CC1=O + F[C](F)F", "bond_dissociation_enthalpy_kcal_per_mol": 99.7}
{"bond": "C-H", "radicals_formed": "C=CN1CC[C](C(F)(F)F)CC1=O + hydrogen atom ([H])", "bond_dissociation_enthalpy_kcal_per_mol": 100.1}
{"bond": "C-H", "radicals_formed": "C=CN1C[CH]C(C(F)(F)F)CC1=O + hydrogen atom ([H])", "bond_dissociation_enthalpy_kcal_per_mol": 100.5}
{"bond": "C-N", "radicals_formed": "vinyl radical ([CH]=C) + O=C1CC(C(F)(F)F)CC[N]1", "bond_dissociation_enthalpy_kcal_per_mol": 108.4}
{"bond": "C-H", "radicals_formed": "[CH]=CN1CCC(C(F)(F)F)CC1=O + hydrogen atom ([H])", "bond_dissociation_enthalpy_kcal_per_mol": 111.9}
{"bond": "C-H", "radicals_formed": "C=[C]N1CCC(C(F)(F)F)CC1=O + hydrogen atom ([H])", "bond_dissociation_enthalpy_kcal_per_mol": 112.4}
{"bond": "C-F", "radicals_formed": "C=CN1CCC([C](F)F)CC1=O + fluorine atom ([F])", "bond_dissociation_enthalpy_kcal_per_mol": 127.7}

### C=CN1CCC(C(N)=O)CC1=O

{"bond": "C-C", "radicals_formed": "C=CN1CC[CH]CC1=O + N[C]=O", "bond_dissociation_enthalpy_kcal_per_mol": 86.2}
{"bond": "C-H", "radicals_formed": "C=CN1CC[C](C(N)=O)CC1=O + hydrogen atom ([H])", "bond_dissociation_enthalpy_kcal_per_mol": 92.5}
{"bond": "C-H", "radicals_formed": "C=CN1[CH]CC(C(N)=O)CC1=O + hydrogen atom ([H])", "bond_dissociation_enthalpy_kcal_per_mol": 92.8}
{"bond": "C-H", "radicals_formed": "C=CN1CCC(C(N)=O)[CH]C1=O + hydrogen atom ([H])", "bond_dissociation_enthalpy_kcal_per_mol": 92.9}
{"bond": "C-N", "radicals_formed": "C=CN1CCC([C]=O)CC1=O + amino radical ([NH2])", "bond_dissociation_enthalpy_kcal_per_mol": 99.6}
{"bond": "C-H", "radicals_formed": "C=CN1C[CH]C(C(N)=O)CC1=O + hydrogen atom ([H])", "bond_dissociation_enthalpy_kcal_per_mol": 100.3}
{"bond": "C-N", "radicals_formed": "vinyl radical ([CH]=C) + NC(=O)C1CC[N]C(=O)C1", "bond_dissociation_enthalpy_kcal_per_mol": 107.1}
{"bond": "C-H", "radicals_formed": "[CH]=CN1CCC(C(N)=O)CC1=O + hydrogen atom ([H])", "bond_dissociation_enthalpy_kcal_per_mol": 112.0}
{"bond": "C-H", "radicals_formed": "C=[C]N1CCC(C(N)=O)CC1=O + hydrogen atom ([H])", "bond_dissociation_enthalpy_kcal_per_mol": 112.2}
{"bond": "N-H", "radicals_formed": "C=CN1CCC(C([NH])=O)CC1=O + hydrogen atom ([H])", "bond_dissociation_enthalpy_kcal_per_mol": 112.6}

### C=CN1CCC(C)CC1=O

{"bond": "C-C", "radicals_formed": "C=CN1CC[CH]CC1=O + methyl radical ([CH3])", "bond_dissociation_enthalpy_kcal_per_mol": 89.8}
{"bond": "C-H", "radicals_formed": "C=CN1[CH]CC(C)CC1=O + hydrogen atom ([H])", "bond_dissociation_enthalpy_kcal_per_mol": 92.9}
{"bond": "C-H", "radicals_formed": "C=CN1CCC(C)[CH]C1=O + hydrogen atom ([H])", "bond_dissociation_enthalpy_kcal_per_mol": 93.6}
{"bond": "C-H", "radicals_formed": "C=CN1CC[C](C)CC1=O + hydrogen atom ([H])", "bond_dissociation_enthalpy_kcal_per_mol": 97.6}
{"bond": "C-H", "radicals_formed": "C=CN1C[CH]C(C)CC1=O + hydrogen atom ([H])", "bond_dissociation_enthalpy_kcal_per_mol": 99.6}
{"bond": "C-H", "radicals_formed": "[CH2]C1CCN(C=C)C(=O)C1 + hydrogen atom ([H])", "bond_dissociation_enthalpy_kcal_per_mol": 102.1}
{"bond": "C-N", "radicals_formed": "vinyl radical ([CH]=C) + CC1CC[N]C(=O)C1", "bond_dissociation_enthalpy_kcal_per_mol": 107.7}
{"bond": "C-H", "radicals_formed": "[CH]=CN1CCC(C)CC1=O + hydrogen atom ([H])", "bond_dissociation_enthalpy_kcal_per_mol": 111.9}
{"bond": "C-H", "radicals_formed": "C=[C]N1CCC(C)CC1=O + hydrogen atom ([H])", "bond_dissociation_enthalpy_kcal_per_mol": 112.1}